**Computed conformers of C1CC[C@@H]2C[C@@H]3CCCO[C@@H]3[C@H]2CC1 (isolated molecules, atoms numbered as in the SMILES, hydrogens last, ±0.004 eV)**

| conformer | shape | ΔE (eV) |
| --- | --- | --- |
| 1 | C5 on C6 axial; C12 on C11 equatorial | 0.000 |
| 2 | differs in other angles | 0.133 |
| 3 | C5 on C6 equatorial; C12 on C11 axial | 0.158 |
| 4 | differs in other angles | 0.167 |
| 5 | differs in other angles | 0.221 |